# Geometry and vibrations (computed, isolated molecules, Å, at the energy minimum)

## O=[N+]([O-])c1nnnn1C(O)(F)F, C2HF2N5O3

Harmonic vibrations (cm^-1): 40, 89, 131, 180, 212, 260, 354, 369, 409, 457, 543, 567, 590, 620, 687, 718, 770, 780, 855, 989, 1055, 1101, 1140, 1176, 1224, 1289, 1322, 1356, 1459, 1496, 1518, 1626, 3700
Zero-point energy: 173.9 kJ/mol
Entropy at 298.15 K (vibrations below 60 cm^-1 counted as 60): 403.6 J/(mol K)
Rotational constants (GHz): 1.418, 0.986, 0.660

13
C2HF2N5O3
O 1.790 -2.344 -0.050
N 0.937 -1.551 -0.363
O -0.015 -1.765 -1.116
C 1.046 -0.212 0.176
N 2.168 0.336 0.541
N 1.825 1.590 0.928
N 0.555 1.788 0.811
N 0.025 0.653 0.320
C -1.433 0.512 0.087
O -1.751 0.380 -1.200
F -1.812 -0.547 0.822
F -2.005 1.591 0.567
H -1.330 -0.431 -1.524

## O=[N+]([O-])c1noc(Cl)n1, C2ClN3O3

Harmonic vibrations (cm^-1): 25, 142, 174, 317, 345, 384, 528, 597, 623, 708, 790, 840, 946, 1004, 1037, 1230, 1326, 1416, 1511, 1582, 1631
Zero-point energy: 102.6 kJ/mol
Entropy at 298.15 K (vibrations below 60 cm^-1 counted as 60): 359.4 J/(mol K)
Rotational constants (GHz): 4.571, 0.795, 0.677

9
C2ClN3O3
O 1.942 -1.798 0.342
N 1.686 -0.687 -0.085
O 2.453 0.099 -0.605
C 0.298 -0.250 0.042
N -0.593 -1.038 0.568
O -1.744 -0.255 0.493
C -1.370 0.898 -0.073
Cl -2.556 2.059 -0.302
N -0.116 0.973 -0.380

## O=[N+]([O-])c1nsc(B(O)O)n1, C2H2BN3O4S

Harmonic vibrations (cm^-1): 6, 61, 91, 123, 224, 228, 295, 365, 426, 488, 520, 579, 586, 626, 641, 697, 714, 792, 820, 870, 972, 1015, 1037, 1096, 1305, 1339, 1382, 1444, 1487, 1525, 1621, 3820, 3859
Zero-point energy: 185.8 kJ/mol
Entropy at 298.15 K (vibrations below 60 cm^-1 counted as 60): 416.5 J/(mol K)
Rotational constants (GHz): 2.035, 0.611, 0.470

13
C2H2BN3O4S
O 1.505 1.795 2.309
N 1.959 0.692 2.060
O 2.914 0.161 2.596
C 1.280 -0.075 0.999
N 1.765 -1.235 0.645
S 0.779 -1.796 -0.534
C -0.243 -0.426 -0.483
B -1.526 -0.151 -1.353
O -2.227 0.986 -1.161
O -1.877 -1.081 -2.268
N 0.176 0.439 0.424
H -1.839 1.536 -0.473
H -2.667 -0.847 -2.760

## O=[N+]([O-])c1nsc([N+](=O)[O-])n1, C2N4O4S

Harmonic vibrations (cm^-1): 10, 61, 136, 141, 252, 252, 341, 408, 475, 510, 571, 622, 719, 749, 789, 819, 837, 866, 972, 1168, 1311, 1367, 1378, 1428, 1549, 1622, 1631
Zero-point energy: 125.5 kJ/mol
Entropy at 298.15 K (vibrations below 60 cm^-1 counted as 60): 400.8 J/(mol K)
Rotational constants (GHz): 2.243, 0.652, 0.505

11
C2N4O4S
O -1.974 2.330 -1.370
N -1.788 1.142 -1.188
O -2.479 0.220 -1.576
C -0.589 0.778 -0.409
N 0.189 1.726 0.043
S 1.411 0.998 0.852
C 0.764 -0.541 0.510
N 1.423 -1.754 0.983
O 0.926 -2.823 0.713
O 2.446 -1.547 1.626
N -0.328 -0.529 -0.185